Computed reaction energies (gas phase, 298.15 K, ±0.03 eV):

reaction	type	heat of reaction (eV)	ΔG (eV)
C=CC(OC(C)=N)N(C)C + ClCl -> C=CC(OC(=N)CCl)N(C)C + Cl	chlorination of a saturated carbon	-1.117	-1.076
C=CC(OC(C)=N)N(C)C + C -> C=CC(OC=N)N(C)C + CC	exchange of groups with methane	0.379	0.358
C=CC(OC(C)=N)N(C)C + [H][H] -> C=CC(OC(C)N)N(C)C	hydrogenation of the C=N bond	-0.580	-0.188
C=CC(OC(C)=N)N(C)C + Br -> CC(=N)OC(CCBr)N(C)C	addition of hydrogen bromide to the C=C bond	-0.698	-0.214
C=CC(OC(C)=N)N(C)C + [H][H] -> CCC(OC(C)=N)N(C)C	hydrogenation of the C=C bond	-1.375	-1.004
C=CC(OC(C)=N)N(C)C + ClCl -> C=CC(OC(C)=N)N(C)CCl + Cl	chlorination of a saturated carbon	-1.366	-1.339
C=CC(OC(C)=N)N(C)C + O -> CC(=N)OC(C(C)O)N(C)C	addition of water to the C=C bond	-0.613	-0.095
C=CC(OC(C)=N)N(C)C + C=CC=C -> CC(=N)OC(C1CC=CCC1)N(C)C	Diels-Alder reaction with 1,3-butadiene	-1.780	-1.128
Nc1ccc(C(CCO)C(=O)O)cc1 + O[N+](=O)[O-] -> Nc1ccc(C(CCO)C(=O)O)c([N+](=O)[O-])c1 + O	nitration of the aromatic ring with nitric acid	-1.228	-1.144
Nc1ccc(C(CCO)C(=O)O)cc1 + ClCl -> Nc1ccc(C(CCO)C(=O)O)cc1Cl + Cl	chlorination of the aromatic ring	-1.305	-1.291
Nc1ccc(C(CCO)C(=O)O)cc1 + ClCl -> Nc1ccc(C(CC(O)Cl)C(=O)O)cc1 + Cl	chlorination of a saturated carbon	-1.490	-1.452
Nc1ccc(C(CCO)C(=O)O)cc1 + ClCl -> Nc1ccc(C(C(=O)O)C(Cl)CO)cc1 + Cl	chlorination of a saturated carbon	-1.367	-1.335
Nc1ccc(C(CCO)C(=O)O)cc1 -> Nc1ccc(CCCO)cc1 + O=C=O	loss of carbon dioxide	-0.240	-0.729
Nc1ccc(C(CCO)C(=O)O)cc1 + C -> CCC(C(=O)O)c1ccc(N)cc1 + CO	exchange of groups with methane	0.281	0.170
Nc1ccc(C(CCO)C(=O)O)cc1 + CN -> CNC(=O)C(CCO)c1ccc(N)cc1 + O	condensation of the acid with methylamine	-0.307	-0.300
Nc1ccc(C(CCO)C(=O)O)cc1 + O[N+](=O)[O-] -> Nc1ccc(C(CCO)C(=O)O)cc1[N+](=O)[O-] + O	nitration of the aromatic ring with nitric acid	-1.351	-1.276
CC(=O)Nc1cccc2cc(C(F)(F)F)[nH]c12 + C -> CC + O=CNc1cccc2cc(C(F)(F)F)[nH]c12	exchange of groups with methane	0.393	0.384
CC(=O)Nc1cccc2cc(C(F)(F)F)[nH]c12 + ClCl -> O=C(CCl)Nc1cccc2cc(C(F)(F)F)[nH]c12 + Cl	chlorination of a saturated carbon	-1.150	-1.094
CC(=O)Nc1cccc2cc(C(F)(F)F)[nH]c12 + ClCl -> CC(=O)Nc1cc(Cl)cc2cc(C(F)(F)F)[nH]c12 + Cl	chlorination of the aromatic ring	-1.246	-1.227
CC(=O)Nc1cccc2cc(C(F)(F)F)[nH]c12 + ClCl -> CC(=O)Nc1cccc2c(Cl)c(C(F)(F)F)[nH]c12 + Cl	chlorination of the aromatic ring	-1.106	-1.085
CC(=O)Nc1cccc2cc(C(F)(F)F)[nH]c12 + O[N+](=O)[O-] -> CC(=O)Nc1cc([N+](=O)[O-])cc2cc(C(F)(F)F)[nH]c12 + O	nitration of the aromatic ring with nitric acid	-1.351	-1.289
CC(=O)Nc1cccc2cc(C(F)(F)F)[nH]c12 + O[N+](=O)[O-] -> CC(=O)Nc1cccc2c([N+](=O)[O-])c(C(F)(F)F)[nH]c12 + O	nitration of the aromatic ring with nitric acid	-1.125	-1.041
CC(=O)Nc1cccc2cc(C(F)(F)F)[nH]c12 + O -> CC(=O)O + Nc1cccc2cc(C(F)(F)F)[nH]c12	hydrolysis of the C(=O)-N bond	0.215	0.128
FCC1C=CC(C(F)(F)F)C=C1 + O -> OC1CC(C(F)(F)F)C=CC1CF	addition of water to the C=C bond	-0.435	0.068
FCC1C=CC(C(F)(F)F)C=C1 + O -> OC1CC(CF)C=CC1C(F)(F)F	addition of water to the C=C bond	-0.402	0.100
FCC1C=CC(C(F)(F)F)C=C1 + Cl -> FCC1C=CC(C(F)(F)F)C(Cl)C1	addition of hydrogen chloride to the C=C bond	-0.503	-0.028
FCC1C=CC(C(F)(F)F)C=C1 + Br -> FCC1C=CC(C(F)(F)F)CC1Br	addition of hydrogen bromide to the C=C bond	-0.709	-0.234
FCC1C=CC(C(F)(F)F)C=C1 + Cl -> FCC1C=CC(C(F)(F)F)CC1Cl	addition of hydrogen chloride to the C=C bond	-0.632	-0.158
FCC1C=CC(C(F)(F)F)C=C1 + ClCl -> FC(Cl)C1C=CC(C(F)(F)F)C=C1 + Cl	chlorination of a saturated carbon	-1.351	-1.315
FCC1C=CC(C(F)(F)F)C=C1 + ClCl -> FCC1C=CC(Cl)(C(F)(F)F)C=C1 + Cl	chlorination of a saturated carbon	-1.157	-1.120
FCC1C=CC(C(F)(F)F)C=C1 + BrBr -> FCC1C=CC(C(F)(F)F)C(Br)C1Br	addition of bromine to the C=C bond	-1.029	-0.505
NCc1ccc2cccc(-c3ccccc3)c2c1 + ClCl -> NC(Cl)c1ccc2cccc(-c3ccccc3)c2c1 + Cl	chlorination of a saturated carbon	-1.494	-1.441
NCc1ccc2cccc(-c3ccccc3)c2c1 + O[N+](=O)[O-] -> NCc1ccc2c([N+](=O)[O-])ccc(-c3ccccc3)c2c1 + O	nitration of the aromatic ring with nitric acid	-1.181	-1.115
NCc1ccc2cccc(-c3ccccc3)c2c1 + ClCl -> NCc1ccc2ccc(Cl)c(-c3ccccc3)c2c1 + Cl	chlorination of the aromatic ring	-1.249	-1.227
NCc1ccc2cccc(-c3ccccc3)c2c1 + C -> CN + Cc1ccc2cccc(-c3ccccc3)c2c1	exchange of groups with methane	0.199	0.094
NCc1ccc2cccc(-c3ccccc3)c2c1 + ClCl -> NCc1cc2c(-c3ccccc3)cccc2cc1Cl + Cl	chlorination of the aromatic ring	-1.286	-1.248
NCc1ccc2cccc(-c3ccccc3)c2c1 + O[N+](=O)[O-] -> NCc1ccc2cccc(-c3ccccc3[N+](=O)[O-])c2c1 + O	nitration of the aromatic ring with nitric acid	-1.218	-1.128
CC(C)CNC(=O)C(C=O)CCl + O -> CC(C)CN + O=CC(CCl)C(=O)O	hydrolysis of the C(=O)-N bond	0.490	0.400
CC(C)CNC(=O)C(C=O)CCl + C#N -> CC(C)CNC(=O)C(CCl)C(O)C#N	addition of hydrogen cyanide to the carbonyl group	-0.693	-0.168
CC(C)CNC(=O)C(C=O)CCl + [H][H] -> CC(C)CNC(=O)C(CO)CCl	hydrogenation of the C=O bond	-0.790	-0.402
CC(C)CNC(=O)C(C=O)CCl + ClCl -> CC(C)CNC(=O)C(Cl)(C=O)CCl + Cl	chlorination of a saturated carbon	-1.119	-1.072
CC(C)CNC(=O)C(C=O)CCl + C -> CC + CCCNC(=O)C(C=O)CCl	exchange of groups with methane	0.212	0.155
CC(C)CNC(=O)C(C=O)CCl + CO -> COC(O)C(CCl)C(=O)NCC(C)C	addition of methanol to the carbonyl group	-0.696	-0.098
CC(C)CNC(=O)C(C=O)CCl + NO -> CC(C)CNC(=O)C(C=NO)CCl + O	oxime formation	-0.558	-0.477
CC(C)CNC(=O)C(C=O)CCl + C -> CC(C)CNC(=O)CCCl + CC=O	exchange of groups with methane	0.104	0.002
CC(=O)N1CC(C#N)CC1=O + C -> CC + N#CC1CC(=O)N(C=O)C1	exchange of groups with methane	0.393	0.352
CC(=O)N1CC(C#N)CC1=O + O -> CC(=O)N1CC(C(N)=O)CC1=O	addition of water to the C≡N bond	-0.854	-0.375
CC(=O)N1CC(C#N)CC1=O + ClCl -> CC(=O)N1CC(C#N)C(Cl)C1=O + Cl	chlorination of a saturated carbon	-1.071	-1.040
CC(=O)N1CC(C#N)CC1=O + ClCl -> N#CC1CC(=O)N(C(=O)CCl)C1 + Cl	chlorination of a saturated carbon	-0.989	-0.953
CC(=O)OC1CN(C(F)(F)F)CCO1 + O -> CC(=O)O + OC1CN(C(F)(F)F)CCO1	hydrolysis of the C(=O)-O bond	0.021	-0.037
CC(=O)OC1CN(C(F)(F)F)CCO1 + ClCl -> CC(=O)OC1OCCN(C(F)(F)F)C1Cl + Cl	chlorination of a saturated carbon	-1.210	-1.181
CC(=O)OC1CN(C(F)(F)F)CCO1 + C -> CC + O=COC1CN(C(F)(F)F)CCO1	exchange of groups with methane	0.451	0.437
CC(=O)OC1CN(C(F)(F)F)CCO1 + ClCl -> CC(=O)OC1CN(C(F)(F)F)CC(Cl)O1 + Cl	chlorination of a saturated carbon	-1.261	-1.243